Electron affinities of radicals (calculated, gas phase, 298.15 K, machine-learned potential, ±0.019 eV):

radical: anion; electron affinity (eV)
CC(C)([S])CC(=O)O: CC(C)([S-])CC(=O)O; 3.042
CC(C)(S)[CH]C(=O)O: CC(C)(S)[CH-]C(=O)O; 2.102
CC(C)([S])CCN: CC(C)([S-])CCN; 2.256
CC(C)([S])CCO: CC(C)([S-])CCO; 2.608
CC(C)(S)CC[O]: CC(C)(S)CC[O-]; 2.144
CC(C)([S])CCl: CC(C)([S-])CCl; 2.581
CC(C)([S])CN: CC(C)([S-])CN; 2.337
CC(C)([S])CO: CC(C)([S-])CO; 2.535
CC(C)(S)C[O]: CC(C)(S)C[O-]; 2.240
CC(C)([S])C[N+](=O)[O-]: CC(C)([S-])C[N+](=O)[O-]; 2.781
CC(C)C(C)(C)CC[NH]: CC(C)C(C)(C)CC[NH-]; 0.855